Relaxed molecules, calculated positions (Å). Atoms in the order of the SMILES, hydrogens last

O=C(CBr)Cc1ccncc1

Bonds of each atom but hydrogen, with their lengths:
O1: C2 1.208
C2: O1 1.208, C3 1.516, C5 1.517
C3: C2 1.516, Br4 1.942, H12 1.087, H13 1.083
Br4: C3 1.942
C5: C2 1.517, C6 1.506, H14 1.089, H15 1.090
C6: C5 1.506, C7 1.391, C11 1.393
C7: C6 1.391, C8 1.390, H16 1.082
C8: C7 1.390, N9 1.336, H17 1.081
N9: C8 1.336, C10 1.335
C10: N9 1.335, C11 1.389, H18 1.082
C11: C6 1.393, C10 1.389, H19 1.083

O1: at (1.558, -0.286, -2.660)
C2: at (0.550, -0.180, -2.002)
C3: at (-0.461, -1.309, -1.988)
Br4: at (-2.206, -0.682, -2.566)
C5: at (0.278, 1.031, -1.130)
C6: at (0.157, 0.629, 0.316)
C7: at (-1.077, 0.522, 0.949)
C8: at (-1.122, 0.100, 2.273)
N9: at (-0.041, -0.218, 2.990)
C10: at (1.139, -0.112, 2.375)
C11: at (1.290, 0.299, 1.057)
H12: at (-0.600, -1.701, -0.984)
H13: at (-0.151, -2.085, -2.677)
H14: at (1.107, 1.721, -1.277)
H15: at (-0.644, 1.508, -1.462)
H16: at (-1.991, 0.760, 0.422)
H17: at (-2.072, 0.012, 2.782)
H18: at (2.008, -0.369, 2.967)
H19: at (2.276, 0.361, 0.614)

C=CCCC(=O)/C=C\C(=O)OC

Bonds of each atom but hydrogen, with their lengths:
C1: C2 1.332, H13 1.080, H14 1.083
C2: C1 1.332, C3 1.495, H15 1.085
C3: C2 1.495, C4 1.525, H16 1.090, H17 1.090
C4: C3 1.525, C5 1.508, H18 1.096, H19 1.089
C5: C4 1.508, O6 1.211, C7 1.504
O6: C5 1.211
C7: C5 1.504, C8 1.335, H20 1.083
C8: C7 1.335, C9 1.477, H21 1.081
C9: C8 1.477, O10 1.208, O11 1.339
O10: C9 1.208
O11: C9 1.339, C12 1.433
C12: O11 1.433, H22 1.083, H23 1.087, H24 1.086

C7=C8 Z: C5 and C9 on the same side

C1: at (-1.057, 2.433, 2.711)
C2: at (-0.016, 1.608, 2.807)
C3: at (0.026, 0.230, 2.228)
C4: at (1.088, 0.112, 1.140)
C5: at (1.229, -1.298, 0.625)
O6: at (0.948, -2.276, 1.281)
C7: at (1.863, -1.492, -0.725)
C8: at (1.256, -1.299, -1.898)
C9: at (-0.142, -0.828, -1.971)
O10: at (-0.845, -0.592, -1.017)
O11: at (-0.540, -0.691, -3.242)
C12: at (-1.895, -0.249, -3.394)
H13: at (-1.037, 3.422, 3.145)
H14: at (-1.961, 2.131, 2.197)
H15: at (0.875, 1.943, 3.328)
H16: at (-0.943, -0.028, 1.800)
H17: at (0.241, -0.503, 3.005)
H18: at (2.071, 0.399, 1.530)
H19: at (0.872, 0.783, 0.310)
H20: at (2.876, -1.876, -0.707)
H21: at (1.758, -1.504, -2.833)
H22: at (-2.062, -0.187, -4.462)
H23: at (-2.027, 0.723, -2.925)
H24: at (-2.575, -0.961, -2.935)

CO/C(CS)=N/CCC(=O)O

Bonds of each atom but hydrogen, with their lengths:
C1: O2 1.425, H12 1.086, H13 1.087, H14 1.088
O2: C1 1.425, C3 1.346
C3: O2 1.346, C4 1.501, N6 1.268
C4: C3 1.501, S5 1.817, H15 1.086, H16 1.085
S5: C4 1.817, H17 1.337
N6: C3 1.268, C7 1.447
C7: N6 1.447, C8 1.519, H18 1.090, H19 1.094
C8: C7 1.519, C9 1.502, H20 1.089, H21 1.092
C9: C8 1.502, O10 1.205, O11 1.347
O10: C9 1.205
O11: C9 1.347, H22 0.966

C3=N6 E: O2 and C7 on opposite sides

C1: at (-1.136, 2.673, 0.870)
O2: at (-0.824, 2.211, -0.441)
C3: at (-0.625, 0.885, -0.560)
C4: at (-0.376, 0.520, -1.994)
S5: at (-1.901, 0.020, -2.846)
N6: at (-0.676, 0.130, 0.458)
C7: at (-0.468, -1.295, 0.315)
C8: at (0.705, -1.722, 1.181)
C9: at (2.013, -1.231, 0.629)
O10: at (2.212, -0.898, -0.512)
O11: at (2.984, -1.226, 1.562)
H12: at (-1.290, 3.743, 0.769)
H13: at (-0.317, 2.465, 1.554)
H14: at (-2.035, 2.186, 1.241)
H15: at (-0.033, 1.404, -2.523)
H16: at (0.383, -0.251, -2.075)
H17: at (-2.113, -1.095, -2.139)
H18: at (-1.363, -1.803, 0.675)
H19: at (-0.289, -1.622, -0.713)
H20: at (0.587, -1.350, 2.198)
H21: at (0.772, -2.811, 1.237)
H22: at (3.788, -0.932, 1.115)

CC(=O)C(O)(O)CC(F)F

Bonds of each atom but hydrogen, with their lengths:
C1: C2 1.495, H11 1.086, H12 1.088, H13 1.089
C2: C1 1.495, O3 1.212, C4 1.548
O3: C2 1.212
C4: C2 1.548, O5 1.416, O6 1.386, C7 1.517
O5: C4 1.416, H14 0.962
O6: C4 1.386, H15 0.971
C7: C4 1.517, C8 1.503, H16 1.090, H17 1.089
C8: C7 1.503, F9 1.357, F10 1.368, H18 1.087
F9: C8 1.357
F10: C8 1.368

C1: at (-0.907, -0.427, -1.844)
C2: at (-1.222, -0.172, -0.405)
O3: at (-2.285, 0.263, -0.019)
C4: at (-0.166, -0.556, 0.660)
O5: at (-0.037, -1.965, 0.604)
O6: at (-0.626, -0.143, 1.901)
C7: at (1.225, -0.005, 0.410)
C8: at (1.289, 1.493, 0.512)
F9: at (2.559, 1.911, 0.281)
F10: at (0.503, 2.060, -0.454)
H11: at (-1.824, -0.412, -2.425)
H12: at (-0.393, -1.379, -1.959)
H13: at (-0.246, 0.362, -2.199)
H14: at (-0.768, -2.329, 1.113)
H15: at (-1.537, 0.160, 1.753)
H16: at (1.879, -0.431, 1.171)
H17: at (1.593, -0.313, -0.568)
H18: at (0.964, 1.883, 1.473)